Tautomers (computed, isolated molecules, 298.15 K, ±0.4 kcal/mol):

tautomer A: tautomer B | ΔH (A to B) (kcal/mol) | ΔG (A to B) (kcal/mol)
- OC(O)=CN1C=CCC1: O=C(O)CN1C=CCC1 | -20.7 | -20.2
- C#CC1=C(O)OC1: C#CC1COC1=O | -24.9 | -24.7